## Conformers of O/C=C\C=C\[SiH3] (computed, isolated molecules, atoms numbered as in the SMILES, hydrogens last, machine-learned potential, ±0.004 eV)

conformer	shape	energy above the lowest (eV)
1	H7-O1-C2-C3 0°; C2-C3-C4-C5 -180°	0.000
2	H7-O1-C2-C3 180°; C2-C3-C4-C5 180°	0.016
3	H7-O1-C2-C3 4°; C2-C3-C4-C5 37°	0.050
4	H7-O1-C2-C3 180°; C2-C3-C4-C5 0°	0.111

14
O/C=C\C=C\[SiH3] conformer 1, 0.000 eV
O -2.408 -0.371 -1.925
C -1.153 -0.081 -2.344
C -0.063 0.093 -1.580
C -0.028 0.002 -0.135
C 1.076 0.183 0.617
Si 1.061 0.055 2.461
H -2.422 -0.437 -0.967
H -1.112 0.000 -3.419
H 0.861 0.320 -2.094
H -0.957 -0.229 0.382
H 2.000 0.413 0.094
H 1.478 1.325 3.089
H 1.982 -1.000 2.932
H -0.314 -0.272 2.890

14
O/C=C\C=C\[SiH3] conformer 2, 0.016 eV
O 1.614 -2.306 0.605
C 2.007 -1.069 1.021
C 1.282 0.026 0.758
C 0.035 0.013 0.020
C -0.698 1.113 -0.244
Si -2.285 1.046 -1.188
H 2.260 -2.953 0.888
H 2.934 -1.020 1.576
H 1.661 0.970 1.124
H -0.306 -0.956 -0.328
H -0.323 2.065 0.122
H -2.216 1.872 -2.412
H -3.411 1.556 -0.378
H -2.554 -0.356 -1.564

14
O/C=C\C=C\[SiH3] conformer 3, 0.050 eV
O 1.471 0.995 -1.838
C 0.807 1.961 -1.165
C -0.118 1.779 -0.210
C -0.584 0.484 0.276
C 0.158 -0.631 0.445
Si -0.575 -2.227 1.030
H 1.121 0.140 -1.564
H 1.080 2.946 -1.511
H -0.607 2.667 0.163
H -1.641 0.436 0.523
H 1.232 -0.565 0.284
H -2.015 -2.012 1.273
H -0.405 -3.290 0.019
H 0.075 -2.683 2.275

14
O/C=C\C=C\[SiH3] conformer 4, 0.111 eV
O -0.694 1.902 -1.311
C -0.681 2.221 0.011
C -0.335 1.353 0.971
C 0.078 -0.036 0.825
C 0.205 -0.750 -0.313
Si 0.749 -2.516 -0.287
H -0.975 2.666 -1.815
H -0.971 3.234 0.259
H -0.372 1.749 1.976
H 0.303 -0.531 1.765
H -0.017 -0.262 -1.254
H 0.982 -2.920 1.115
H -0.271 -3.404 -0.883
H 1.998 -2.705 -1.056